# Molecules in contact (calculated, gas phase, best geometry found, against the relaxed molecules far apart, ±0.4 kJ/mol)

| pair | energy gained on contact (kJ/mol) | closest contact |
| --- | --- | --- |
| N=C(N)CS with toluene, Cc1ccccc1 | 24 | H···C 2.62 Å |